**Bond lengths and angles of C(=C/[C@H]1C[C@H]1C1CCC1)/C1CCC1, computed (isolated molecules, atoms numbered as in the SMILES, hydrogens last)**

| bond | length (Å) |
| --- | --- |
| C1=C2 | 1.338 |
| C2-C3 | 1.486 |
| C3-C4 | 1.505 |
| C4-C5 | 1.501 |
| C5-C6 | 1.494 |
| C6-C7 | 1.547 |
| C7-C8 | 1.545 |
| C8-C9 | 1.545 |
| C1-C10 | 1.485 |
| C10-C11 | 1.552 |
| C11-C12 | 1.543 |
| C12-C13 | 1.543 |
| C5-C3 | 1.517 |
| C9-C6 | 1.547 |
| C13-C10 | 1.551 |
| C1-H14 | 1.086 |
| C2-H15 | 1.085 |
| C3-H16 | 1.082 |
| C4-H17 | 1.079 |
| C4-H18 | 1.082 |
| C5-H19 | 1.084 |
| C6-H20 | 1.092 |
| C7-H21 | 1.088 |
| C7-H22 | 1.091 |
| C8-H23 | 1.087 |
| C8-H24 | 1.089 |
| C9-H25 | 1.091 |
| C9-H26 | 1.088 |
| C10-H27 | 1.091 |
| C11-H28 | 1.090 |
| C11-H29 | 1.088 |
| C12-H30 | 1.087 |
| C12-H31 | 1.089 |
| C13-H32 | 1.091 |
| C13-H33 | 1.088 |

| angle | value (degrees) |
| --- | --- |
| C2-C1-C10 | 125.8 |
| C1-C2-C3 | 124.6 |
| C2-C3-C4 | 119.8 |
| C2-C3-C5 | 120.2 |
| C4-C3-C5 | 59.6 |
| C3-C4-C5 | 60.6 |
| C4-C5-C6 | 120.9 |
| C4-C5-C3 | 59.8 |
| C6-C5-C3 | 119.9 |
| C5-C6-C7 | 118.6 |
| C5-C6-C9 | 119.0 |
| C7-C6-C9 | 88.0 |
| C6-C7-C8 | 88.3 |
| C7-C8-C9 | 88.2 |